Electron affinities of radicals (computed, isolated molecules, 298.15 K, ±1.9 kJ/mol)

{"radical": "[CH2]C(=O)NC1CCO1", "anion": "[CH2-]C(=O)NC1CCO1", "electron_affinity_kj_per_mol": 172}
{"radical": "CC#CC=CC=N[O]", "anion": "CC#CC=CC=N[O-]", "electron_affinity_kj_per_mol": 195}
{"radical": "CC(=O)[N]C1CCO1", "anion": "CC(=O)[N-]C1CCO1", "electron_affinity_kj_per_mol": 276}